Geometry (computed, isolated molecules, Å, at the energy minimum):

CCO[C@@H]1C[C@H]1Cn1ncnc1Oc1ccn[nH]1, C11H15N5O2:

Rotational constants (GHz): 0.621, 0.246, 0.231

33
CCO[C@@H]1C[C@H]1Cn1ncnc1Oc1ccn[nH]1 C11H15N5O2
N 4.32 -0.76 -2.20
H 0.45 -3.64 1.28
H -1.42 -0.42 -1.00
C 4.48 0.56 -2.25
N 1.54 -1.99 0.44
H -2.94 0.44 -2.79
C -2.51 -0.51 -0.91
C 2.97 0.22 -0.72
C 0.62 -2.58 1.25
N -0.06 -1.75 2.02
C 1.40 -0.72 0.75
H -2.66 2.83 1.13
H 3.56 2.29 -1.15
H -2.64 -0.20 1.73
N 3.38 -0.95 -1.25
O 2.03 0.36 0.26
C -0.09 0.71 2.19
C -1.08 1.29 1.22
H -0.66 1.67 0.30
C 3.65 1.24 -1.33
C -3.17 -0.49 -2.27
H -2.47 2.07 2.79
O -3.01 0.60 -0.17
H -2.73 -1.44 -0.38
H 0.73 1.39 2.39
H -4.25 -0.59 -2.17
H 5.19 0.98 -2.94
H -0.57 0.46 3.14
C -2.43 0.65 1.09
N 0.47 -0.54 1.70
H 3.04 -1.86 -1.00
H -2.80 -1.32 -2.87
C -2.32 2.00 1.72

CCO[C@@H]1C[C@@H]1O[C@H](C)CC(=O)[C@@H]1NCNC[C@@H]1CCO, C15H28N2O4:

Rotational constants (GHz): 0.417, 0.228, 0.174

49
CCO[C@@H]1C[C@@H]1O[C@H](C)CC(=O)[C@@H]1NCNC[C@@H]1CCO C15H28N2O4
H -1.34 0.15 4.64
H -0.81 2.77 -0.12
C -0.66 0.27 3.79
H 1.41 0.41 -4.05
H 0.19 -2.10 -2.70
H 0.09 -0.52 3.88
C 1.79 -1.14 1.36
C -1.30 0.48 -3.41
H -0.72 2.42 3.96
H 2.53 -3.21 -1.35
C -1.51 0.01 2.52
H -1.43 -0.70 0.51
H -3.32 0.70 1.60
H 2.96 -0.73 -2.46
C 0.97 -0.10 -3.21
N -0.15 0.97 0.70
H 0.72 1.66 2.14
N -2.00 2.29 1.51
H 0.38 0.75 -0.14
C 2.29 -1.52 -0.03
H -0.94 2.31 -4.47
C -2.53 1.12 2.22
O 1.06 1.87 3.03
H -3.00 1.46 3.15
H 3.35 -1.23 -0.11
C 2.15 -3.00 -0.35
O 1.54 -0.70 -0.93
C -0.72 -0.27 1.23
H -0.48 0.86 -5.38
H -1.41 2.83 2.13
O -0.11 0.55 -2.62
C 0.03 1.61 3.96
C 1.02 -1.61 -3.19
C -1.24 1.89 0.36
C 1.90 -0.79 -2.27
O -0.12 -2.48 1.78
H 2.73 -3.58 0.37
C -1.21 1.28 -4.69
H 1.47 -2.13 -4.02
H -2.08 0.87 -2.76
H 2.28 -1.77 2.10
H -2.18 1.27 -5.19
H 1.12 -3.31 -0.28
H -2.07 -0.90 2.72
H -1.93 1.42 -0.35
C 0.30 -1.38 1.48
H -1.53 -0.57 -3.62
H 2.02 -0.09 1.56
H 0.49 1.63 4.95